Conformers, calculated (isolated molecules, atoms numbered as in the SMILES, hydrogens last, ±0.4 kJ/mol)

**CS[C@H](Nc1nnc2ccc3ccncc3c2n1)C(=O)CC(C)C**

conformer	shape	ΔE (kJ/mol)
1	C1-S2-C3-N4 58°; S2-C3-N4-C5 70°; C3-N4-C5-N6 -171°; S2-C3-C19-O20 108°; C3-C19-C21-C22 115°	0.0
2	C1-S2-C3-N4 54°; S2-C3-N4-C5 68°; C3-N4-C5-N6 -167°; S2-C3-C19-O20 99°; C3-C19-C21-C22 153°	0.7
3	C1-S2-C3-N4 68°; S2-C3-N4-C5 -178°; C3-N4-C5-N6 -1°; S2-C3-C19-O20 84°; C3-C19-C21-C22 -174°	8.1
4	C1-S2-C3-N4 75°; S2-C3-N4-C5 -175°; C3-N4-C5-N6 -17°; S2-C3-C19-O20 103°; C3-C19-C21-C22 -97°	12.7
5	C1-S2-C3-N4 -77°; S2-C3-N4-C5 178°; C3-N4-C5-N6 176°; S2-C3-C19-O20 -96°; C3-C19-C21-C22 -160°	14.5

**CS[C@](O)(C#N)C[C@H]1C[C@H](N)C[C@@H](OC(=O)c2nn[nH]c2C)C1**

conformer	shape	ΔE (kJ/mol)
1	C1-S2-C3-O4 65°; S2-C3-O4-H27 48°; S2-C3-C7-C8 -166°; C3-C7-C8-C9 168°; C9-C10-N11-H34 -69°; C7 on C8 equatorial; N11 on C10 axial; O14 on C13 equatorial	0.0
2	C1-S2-C3-O4 62°; S2-C3-O4-H27 55°; S2-C3-C7-C8 -47°; C3-C7-C8-C9 179°; C9-C10-N11-H34 -66°; C7 on C8 equatorial; N11 on C10 axial; O14 on C13 equatorial	1.8
3	C1-S2-C3-O4 170°; S2-C3-O4-H27 -55°; S2-C3-C7-C8 -56°; C3-C7-C8-C9 107°; C9-C10-N11-H34 -61°; C7 on C8 equatorial; N11 on C10 axial; O14 on C13 equatorial	5.5
4	C1-S2-C3-O4 66°; S2-C3-O4-H27 -68°; S2-C3-C7-C8 -84°; C3-C7-C8-C9 66°; C9-C10-N11-H34 -178°; C7 on C8 equatorial; N11 on C10 axial; O14 on C13 equatorial	8.1
5	C1-S2-C3-O4 151°; S2-C3-O4-H27 157°; S2-C3-C7-C8 57°; C3-C7-C8-C9 74°; C9-C10-N11-H34 -176°; C7 on C8 equatorial; N11 on C10 axial; O14 on C13 equatorial	10.2

**CS[C@](O)(C#N)C[C@@H]1C[C@H](N)C[C@H](OC(=O)c2nn[nH]c2C)C1**

conformer	shape	ΔE (kJ/mol)
1	C1-S2-C3-O4 -64°; S2-C3-O4-H27 -51°; S2-C3-C7-C8 165°; C3-C7-C8-C9 -168°; C9-C10-N11-H34 177°; C7 on C8 equatorial; N11 on C10 equatorial; O14 on C13 equatorial	0.0
2	C1-S2-C3-O4 60°; S2-C3-O4-H27 56°; S2-C3-C7-C8 47°; C3-C7-C8-C9 -175°; C9-C10-N11-H34 56°; C7 on C8 equatorial; N11 on C10 equatorial; O14 on C13 equatorial	0.2
3	C1-S2-C3-O4 165°; S2-C3-O4-H27 -58°; S2-C3-C7-C8 169°; C3-C7-C8-C9 43°; C9-C10-N11-H34 179°; C7 on C8 equatorial; N11 on C10 equatorial; O14 on C13 equatorial	9.2
4	C1-S2-C3-O4 64°; S2-C3-O4-H27 -171°; S2-C3-C7-C8 -164°; C3-C7-C8-C9 -63°; C9-C10-N11-H34 -60°; C7 on C8 equatorial; N11 on C10 equatorial; O14 on C13 equatorial	10.3
5	C1-S2-C3-O4 62°; S2-C3-O4-H27 51°; S2-C3-C7-C8 87°; C3-C7-C8-C9 -69°; C9-C10-N11-H34 59°	15.4

**CS[C@](O)(Cl)[C@H]1[C@H](C(C)C)CC[C@H]1[Si](C)(C)CN[C@H]1CCC[C@@H]1N**

conformer	shape	ΔE (kJ/mol)
1	C1-S2-C3-O4 53°; S2-C3-O4-H28 44°; S2-C3-C6-C7 57°; C6-C7-C8-C9 -60°; C12-C13-Si14-C15 -49°; hydrogen bond O4-H···N24 1.77 Å	0.0
2	C1-S2-C3-O4 53°; S2-C3-O4-H28 70°; S2-C3-C6-C7 71°; C6-C7-C8-C9 -179°; C12-C13-Si14-C15 -71°; hydrogen bond O4-H···N18 1.70 Å	7.9
3	C1-S2-C3-O4 51°; S2-C3-O4-H28 141°; S2-C3-C6-C7 -178°; C6-C7-C8-C9 -180°; C12-C13-Si14-C15 -45°; hydrogen bond O4-H···N18 1.75 Å	12.4
4	C1-S2-C3-O4 53°; S2-C3-O4-H28 -66°; S2-C3-C6-C7 -71°; C6-C7-C8-C9 -176°; C12-C13-Si14-C15 -52°	35.8
5	C1-S2-C3-O4 57°; S2-C3-O4-H28 -62°; S2-C3-C6-C7 -174°; C6-C7-C8-C9 -179°; C12-C13-Si14-C15 -161°	38.1

**CS[C@](O)(Cl)[C@H]1[C@H](C(C)C)CC[C@@H]1[Si](C)(C)CN[C@H]1CCC[C@@H]1N**

conformer	shape	ΔE (kJ/mol)
1	C1-S2-C3-O4 -58°; S2-C3-O4-H28 -48°; S2-C3-C6-C7 59°; C6-C7-C8-C9 -67°; C12-C13-Si14-C15 -97°	0.0
2	C1-S2-C3-O4 156°; S2-C3-O4-H28 -52°; S2-C3-C6-C7 63°; C6-C7-C8-C9 174°; C12-C13-Si14-C15 -52°; hydrogen bond N18-H···O4 2.19 Å	0.0
3	C1-S2-C3-O4 56°; S2-C3-O4-H28 -179°; S2-C3-C6-C7 180°; C6-C7-C8-C9 -67°; C12-C13-Si14-C15 161°	9.3
4	C1-S2-C3-O4 53°; S2-C3-O4-H28 60°; S2-C3-C6-C7 -73°; C6-C7-C8-C9 -69°; C12-C13-Si14-C15 -83°	10.5
5	C1-S2-C3-O4 57°; S2-C3-O4-H28 57°; S2-C3-C6-C7 175°; C6-C7-C8-C9 173°; C12-C13-Si14-C15 -167°	15.7

**CS[C@](O)(Cl)[C@H]1[C@@H](C(C)C)CC[C@H]1[Si](C)(C)CN[C@H]1CCC[C@@H]1N**

conformer	shape	ΔE (kJ/mol)
1	C1-S2-C3-O4 -63°; S2-C3-O4-H28 -46°; S2-C3-C6-C7 61°; C6-C7-C8-C9 -145°; C12-C13-Si14-C15 55°	0.0
2	C1-S2-C3-O4 167°; S2-C3-O4-H28 -52°; S2-C3-C6-C7 171°; C6-C7-C8-C9 147°; C12-C13-Si14-C15 -168°	3.6
3	C1-S2-C3-O4 -57°; S2-C3-O4-H28 -47°; S2-C3-C6-C7 72°; C6-C7-C8-C9 -68°; C12-C13-Si14-C15 -61°	7.5
4	C1-S2-C3-O4 57°; S2-C3-O4-H28 48°; S2-C3-C6-C7 71°; C6-C7-C8-C9 172°; C12-C13-Si14-C15 176°	7.7